# Enthalpies of isomers, calculated (isolated molecules, 298.15 K)

## C16H27NS4 (±1.3 kJ/mol)

| isomer | relative enthalpy (kJ/mol) |
| --- | --- |
| C1CN[C@H]2C[C@H](SC[C@@H]3C[C@H]4CCSCS[C@H]4C3)S[C@H]2C1 | 13.2 |
| C1CN[C@H]2C[C@H](SC[C@@H]3C[C@@H]4CCSCS[C@@H]4C3)S[C@H]2C1 | 12.7 |
| C1CN[C@H]2C[C@@H](SC[C@H]3C[C@H]4CCSCS[C@H]4C3)S[C@H]2C1 | 3.7 |
| C1CN[C@H]2C[C@H](SC[C@@H]3C[C@H]4CCSCS[C@@H]4C3)S[C@H]2C1 | 0.0 |

## C18H18BrN3OS (±1.4 kJ/mol)

| isomer | relative enthalpy (kJ/mol) |
| --- | --- |
| C=C(Br)c1ccc(NC(=O)CS)cc1C#C[C@H]1CC[C@@H](C#N)CN1 | 6.5 |
| C=C(Br)c1ccc(NC(=O)CS)cc1C#C[C@H]1CC[C@H](C#N)CN1 | 0.0 |

## C9H13N7 (±3 kJ/mol)

| isomer | relative enthalpy (kJ/mol) |
| --- | --- |
| N#Cn1c(CCN)nnc1/N=N/C1CCC1 | 265.2 |
| c1nc(NC[C@H]2CCc3n[nH]nc3C2)n[nH]1 | 0.0 |

## C8H16NPS (±0.9 kJ/mol)

| isomer | relative enthalpy (kJ/mol) |
| --- | --- |
| CP(C)[C@H]1CC[C@H]2CN[C@@H]2S1 | 34.7 |
| CP(C)[C@H]1CC[C@@H]2CN[C@H]2S1 | 33.5 |
| CP(C)[C@H]1CC[C@H]2CN[C@H]2S1 | 6.3 |
| CP(C)[C@H]1CC[C@@H]2CN[C@@H]2S1 | 0.0 |

## C11H11F3Si (±1 kJ/mol)

| isomer | relative enthalpy (kJ/mol) |
| --- | --- |
| FC(F)(F)c1ccc(/C=C\C=C/[SiH3])cc1 | 17.5 |
| FC(F)(F)c1ccc(/C=C\C=C\[SiH3])cc1 | 10.7 |
| FC(F)(F)c1ccc(/C=C/C=C\[SiH3])cc1 | 5.9 |
| FC(F)(F)c1ccc(/C=C/C=C/[SiH3])cc1 | 0.0 |

## C14H21N5O2 (±1.3 kJ/mol)

| isomer | relative enthalpy (kJ/mol) |
| --- | --- |
| CCO[C@H](N)n1ccc(CO[C@H]2CCc3[nH]ncc3C2)n1 | 2.6 |
| CCO[C@H](N)n1ccc(CO[C@@H]2CCc3[nH]ncc3C2)n1 | 0.0 |

## C6H6N2O4 (±0.9 kJ/mol)

| isomer | relative enthalpy (kJ/mol) |
| --- | --- |
| N#CC/C=N/OC(=O)CC(=O)O | 0.8 |
| N#CC/C=N\OC(=O)CC(=O)O | 0.0 |

## C9H6F3NO3S (±3 kJ/mol)

| isomer | relative enthalpy (kJ/mol) |
| --- | --- |
| C#Cc1ccc(S(N)(=O)=O)cc1OC(F)(F)F | 144.9 |
| Cc1sc(C(=O)OCC#N)cc1OC(F)(F)F | 0.0 |